Calculated positions (Å) and forces (eV/Å, ±0.009), a distorted molecule. Atoms in the order of the SMILES, hydrogens last

CC(=O)C[C@@H]1C=C[C@H](C(N)=O)C=C1

Energy above the relaxed shape: 0.987 eV

atom x y z Fx Fy Fz
C1 -2.589 -0.819 0.332 0.037 -0.038 -0.089
C2 -1.887 0.484 0.069 -0.057 0.409 0.003
O3 -1.584 1.241 0.969 0.012 -0.074 0.052
C4 -1.529 0.814 -1.363 -0.653 3.447 -0.588
C5 -0.019 0.585 -1.634 -0.087 0.359 -0.056
C6 0.364 -0.850 -1.418 -0.095 -0.025 0.021
C7 1.282 -1.251 -0.540 0.027 -0.023 0.025
C8 2.059 -0.312 0.338 -0.003 -0.001 0.012
C9 1.800 -0.708 1.799 0.017 -0.022 0.013
N10 0.825 -0.018 2.433 -0.002 0.002 -0.031
O11 2.432 -1.608 2.321 -0.012 0.012 -0.005
C12 1.765 1.123 0.035 -0.028 0.022 -0.020
C13 0.835 1.521 -0.833 0.052 -0.032 0.011
H14 -1.977 -1.639 -0.049 -0.020 0.001 0.015
H15 -2.761 -0.946 1.396 0.011 0.014 -0.003
H16 -3.536 -0.843 -0.208 -0.007 0.006 -0.001
H17 -2.112 0.205 -2.055 -0.078 0.249 -0.069
H18 -1.833 2.180 -1.587 0.911 -4.298 0.705
H19 0.119 0.823 -2.695 -0.001 -0.015 0.020
H20 -0.153 -1.588 -2.021 0.001 -0.013 -0.011
H21 1.505 -2.305 -0.426 -0.005 0.026 -0.012
H22 3.125 -0.513 0.204 -0.003 -0.003 -0.002
H23 0.222 0.624 1.946 0.003 -0.001 0.009
H24 0.562 -0.331 3.349 -0.002 -0.001 0.011
H25 2.343 1.865 0.571 0.006 0.001 0.001
H26 0.667 2.580 -0.986 -0.022 -0.001 -0.009